Calculated electron affinities of radicals (isolated molecules, 298.15 K, ±0.02 eV):

| radical | anion | electron affinity (eV) |
| --- | --- | --- |
| [NH]Cc1cccc(S)c1 | [NH-]Cc1cccc(S)c1 | 1.158 |
| C#CCC(C[CH]C#N)OC(C)=O | C#CCC(C[CH-]C#N)OC(C)=O | 1.796 |
| COCOC(=O)c1cccc([NH])c1 | COCOC(=O)c1cccc([NH-])c1 | 1.970 |
| CC#CC=C[CH]C=O | CC#CC=C[CH-]C=O | 2.010 |
| C#CCC(CCC#N)OC([CH2])=O | C#CCC(CCC#N)OC([CH2-])=O | 2.357 |
| NCc1cccc([S])c1 | NCc1cccc([S-])c1 | 2.439 |
| [C]#CCc1ccc(CC=C)s1 | [C-]#CCc1ccc(CC=C)s1 | 3.132 |
| [C]#CCC(CCC#N)OC(C)=O | [C-]#CCC(CCC#N)OC(C)=O | 3.481 |